# Calculated reaction enthalpies from bond strengths (gas phase, 298.15 K, bond dissociation enthalpies in kJ/mol, machine-learned potential, ±2 kJ/mol)

COC(=O)c1cccc(OCN(C)C)c1 + methane (C) → CCOc1cccc(C(=O)OC)c1 + dimethylamine (CNC): ΔH 16.2 kJ/mol
  broken: C-N in COC(=O)c1cccc(OCN(C)C)c1 344.7, C-H in methane (C) 438.0
  formed: C-C in CCOc1cccc(C(=O)OC)c1 373.9, N-H in dimethylamine (CNC) 392.6

CN1CCOC(C(C)(C)C)C1 + ammonia (N) → CN1CCOC(N)C1 + isobutane (CC(C)C): ΔH 19.0 kJ/mol
  broken: C-C in CN1CCOC(C(C)(C)C)C1 356.5, N-H in ammonia (N) 448.6
  formed: C-N in CN1CCOC(N)C1 381.2, C-H in isobutane (CC(C)C) 404.9